Calculated isomers (isolated molecules, 298.15 K)

**C12H18NO2P (±0.7 kcal/mol)**

isomer: relative enthalpy (kcal/mol)
CCCOC(=O)c1cccc(N)c1P(C)C: 0.0
COc1ccc(CN(C=O)CP(C)C)cc1: 17.0
C[C@H]1[C@H](C=O)[C@]1(N(C)c1ccoc1)P(C)C: 60.8

**C9H10N2 (±0.5 kcal/mol)**

N#CCCc1ccc(N)cc1: 0.0
N#CCNCc1ccccc1: 13.2
Cc1ccc(CN=C=N)cc1: 14.5
N=C=NCCc1ccccc1: 14.6
c1ccc(C2=NNCC2)cc1: 20.4

**C12H14ClF2N3O (±0.3 kcal/mol)**

NN[C@H]1C[C@@H](C(=O)Nc2ccccc2Cl)CC1(F)F: 0.0
NN[C@H]1C[C@H](C(=O)Nc2ccccc2Cl)CC1(F)F: 1.7

**C6H7N (±0.17 kcal/mol)**

C#CC(=C)/C=C/N: 0.0
C#CC(=C)/C=C\N: 0.6